**Enthalpies of isomers, computed (isolated molecules, 298.15 K)**

C6H9F3OS (±0.009 eV):

{"isomer": "FC(F)(F)O[C@H]1CC[C@@H](S)C1", "relative_enthalpy_ev": 0.008}
{"isomer": "FC(F)(F)O[C@H]1CC[C@H](S)C1", "relative_enthalpy_ev": 0.000}

C6H12O2SSi (±0.009 eV):

{"isomer": "C=C[C@H]([SiH3])O/C=C\\[S@](C)=O", "relative_enthalpy_ev": 0.099}
{"isomer": "C=C[C@H]([SiH3])O/C=C\\[S@@](C)=O", "relative_enthalpy_ev": 0.089}
{"isomer": "C=C[C@H]([SiH3])O/C=C/[S@](C)=O", "relative_enthalpy_ev": 0.006}
{"isomer": "C=C[C@H]([SiH3])O/C=C/[S@@](C)=O", "relative_enthalpy_ev": 0.000}

C9H11NO3 (±0.01 eV):

{"isomer": "CC(=O)O[C@H]1CCC(=O)[C@H](C#N)C1", "relative_enthalpy_ev": 0.041}
{"isomer": "CC(=O)O[C@H]1CCC(=O)[C@@H](C#N)C1", "relative_enthalpy_ev": 0.000}

C10H15NO2 (±0.01 eV):

{"isomer": "NC(=O)[C@H]1CC[C@@H](C2CCC2)C1=O", "relative_enthalpy_ev": 0.003}
{"isomer": "NC(=O)[C@H]1CC[C@H](C2CCC2)C1=O", "relative_enthalpy_ev": 0.000}

C11H13NO (±0.01 eV):

{"isomer": "Cc1cccc(/C=C\\CC(N)=O)c1", "relative_enthalpy_ev": 0.070}
{"isomer": "Cc1cccc(/C=C/CC(N)=O)c1", "relative_enthalpy_ev": 0.000}

C11H11F3N2O2S (±0.04 eV):

{"isomer": "CC(C)c1[nH]nc2c(OC(F)(F)F)cc(S)c(O)c12", "relative_enthalpy_ev": 0.467}
{"isomer": "O=C(N[C@H]1COCS[C@@H]1C(F)(F)F)c1ccccn1", "relative_enthalpy_ev": 0.105}
{"isomer": "CC(=O)Nc1cc(OC(F)(F)F)c2c(c1)N(C)CS2", "relative_enthalpy_ev": 0.000}

C9H8Cl2O (±0.02 eV):

{"isomer": "Cl/C=C\\OCc1ccc(Cl)cc1", "relative_enthalpy_ev": 1.192}
{"isomer": "O[C@H](Cl)/C=C/c1ccc(Cl)cc1", "relative_enthalpy_ev": 0.542}
{"isomer": "O=C(CCl)Cc1ccc(Cl)cc1", "relative_enthalpy_ev": 0.167}
{"isomer": "O=C(CCCl)c1ccc(Cl)cc1", "relative_enthalpy_ev": 0.000}

C7H16ClNOSi (±0.009 eV):

{"isomer": "CO/C(C[Si](C)(C)C)=N\\CCl", "relative_enthalpy_ev": 0.245}
{"isomer": "CO/C(C[Si](C)(C)C)=N/CCl", "relative_enthalpy_ev": 0.000}